Vibrations of c1ccc(CCOCOc2ccccc2)cc1, C15H16O2 (calculated, isolated molecules, harmonic)

Frequencies (harmonic, cm-1): 20, 36, 47, 62, 74, 133, 190, 201, 230, 282, 316, 348, 382, 408, 419, 457, 497, 512, 538, 579, 618, 628, 678, 701, 707, 752, 765, 781, 794, 834, 848, 854, 904, 921, 976, 983, 988, 994, 1001, 1016, 1018, 1028, 1044, 1051, 1066, 1072, 1103, 1110, 1143, 1169, 1172, 1187, 1196, 1199, 1229, 1241, 1260, 1278, 1319, 1332, 1346, 1357, 1359, 1382, 1422, 1446, 1480, 1491, 1492, 1521, 1522, 1533, 1534, 1633, 1638, 1651, 1655, 3012, 3041, 3043, 3073, 3096, 3107, 3164, 3170, 3181, 3184, 3189, 3193, 3201, 3206, 3209, 3228
Zero-point energy: 173.6 kcal/mol
Entropy at 298.15 K (vibrations below 60 cm^-1 counted as 60): 505.8 J/(mol K)
Rotational constants (GHz): 0.596, 0.512, 0.337